Computed proton affinities of C[N+]([O-])=CCN (gas phase, 298.15 K, from a machine-learned potential, ±0.4 kcal/mol)

| ion formed | atom | proton affinity (kcal/mol) |
| --- | --- | --- |
| C[N+]([O-])=CC[NH3+] | N | 227.8 |